## Reaction energies, calculated (isolated molecules, 298.15 K, from a machine-learned potential, ±0.6 kcal/mol)

reaction: type; reaction enthalpy (kcal/mol)
CN(C)CC(Br)CO + methane, C → CC(Br)CN(C)C + methanol, CO: exchange of groups with methane; 8.4
CN(C)CC(Br)CO + chlorine, ClCl → CN(C)C(Cl)C(Br)CO + hydrogen chloride, Cl: chlorination of a saturated carbon; -31.1
CN(C)CC(Br)CO + methane, C → CC(Br)CO + trimethylamine, CN(C)C: exchange of groups with methane; 4.9
CN(C)CC(Br)CO → CN(C)CC=CO + hydrogen bromide, Br: loss of hydrogen bromide; 11.3